Geometry and vibrations (computed, gas phase, Å, at the energy minimum)

O=C(Nc1cnc[nH]1)C1(S(=O)(=O)Nc2ccn[nH]2)CCCC1, C12H16N6O3S:

38
C12H16N6O3S
H 1.1273 -1.3002 -4.3598
S 2.1475 0.4970 -0.2988
H -0.2132 1.7144 -0.2652
N 2.2716 -0.0137 1.2596
H 0.6590 -2.5123 -0.3192
H 1.5763 -3.3546 -2.7125
H -5.0958 0.7178 1.4534
C -2.1486 1.3616 0.3517
H 1.2845 0.8851 -2.7723
C 0.8479 -0.4755 -1.0745
H 1.5620 2.2986 2.4319
C 1.2461 -1.9693 -1.0537
N 1.0483 1.4710 2.6784
C 0.2553 -0.5730 2.7176
H 0.0884 -1.6177 2.5262
O -1.2907 -1.2396 -0.3191
N -3.1425 0.4643 0.6234
H 2.7664 -0.8877 1.3550
C 1.4469 -1.2462 -3.3212
N -0.9174 0.9932 -0.1908
H -2.1210 3.5406 0.6708
C -2.6213 2.5900 0.7252
H -0.0432 -2.6517 -2.6395
C 1.0178 -2.4484 -2.4876
H -0.2445 0.0238 -2.8755
N -3.8961 2.4596 1.2253
H -1.3308 0.0785 4.1632
H -3.0547 -0.5231 0.4470
O 3.3808 0.1537 -0.9221
C -0.4760 0.2992 3.5482
C -4.1739 1.1810 1.1500
H 2.5322 -1.1446 -3.2984
N -0.0012 1.5405 3.5092
H 2.3062 -2.0613 -0.8168
C 0.8024 -0.0730 -2.5860
C 1.2295 0.2322 2.1710
C -0.5469 -0.2758 -0.4556
O 1.7213 1.8656 -0.2388

Vibrational wavenumbers, cm⁻¹: 20, 31, 38, 54, 58, 74, 83, 120, 128, 152, 194, 213, 245, 264, 284, 293, 331, 341, 364, 366, 398, 414, 432, 459, 536, 549, 554, 611, 616, 643, 656, 662, 677, 688, 705, 731, 740, 768, 792, 802, 808, 815, 846, 889, 892, 897, 902, 929, 929, 934, 970, 980, 1010, 1040, 1047, 1058, 1060, 1098, 1099, 1111, 1133, 1139, 1174, 1202, 1231, 1254, 1259, 1275, 1279, 1290, 1299, 1306, 1328, 1329, 1358, 1361, 1366, 1383, 1391, 1415, 1460, 1472, 1474, 1490, 1494, 1499, 1515, 1517, 1568, 1615, 1664, 1711, 3056, 3059, 3063, 3067, 3113, 3117, 3126, 3144, 3257, 3260, 3267, 3274, 3543, 3596, 3623, 3662
Zero-point energy: 188.5 kcal/mol
Entropy at 298.15 K (vibrations below 60 cm^-1 counted as 60): 601.4 J/(mol K)
Rotational constants (GHz): 0.419, 0.242, 0.192

CC(C)(C)[SiH2]CC1CCC1, C9H20Si:

30
C9H20Si
C -3.0042 -0.0880 0.1207
H -2.8635 2.0484 -1.5822
H -2.6837 1.7583 2.1353
H -3.5368 2.5087 0.7843
H 3.2154 0.2403 0.9856
H -0.3020 -1.6911 -0.3191
C 0.3967 -0.8489 -0.2865
H 0.4901 -0.4818 -1.3141
H -3.9877 0.2573 -0.2102
C -2.0248 1.0873 0.1667
Si -0.3410 0.5028 0.7828
H -1.2030 2.5385 -1.2407
H -3.1270 -0.5481 1.1027
C 1.7576 -1.3204 0.1982
C -2.5603 2.1535 1.1258
H -0.4874 -0.0078 2.1688
H 2.3502 -2.1576 -1.7237
C -1.8904 1.6909 -1.2335
H 4.2922 -2.0015 0.6446
C 3.8499 -1.5617 -0.2480
H 2.4921 -3.3758 -0.4390
H 0.5816 1.6639 0.8197
H -1.8930 3.0153 1.1795
H 2.8436 0.3158 -0.7471
H 4.6257 -1.4216 -0.9967
C 2.5686 -2.3143 -0.6665
H -2.6747 -0.8603 -0.5762
C 2.9610 -0.3511 0.1087
H -1.5302 0.9578 -1.9572
H 1.6849 -1.7090 1.2174

Vibrational wavenumbers, cm⁻¹: 25, 44, 72, 91, 150, 178, 216, 229, 240, 277, 280, 310, 358, 361, 379, 411, 507, 603, 615, 680, 730, 773, 788, 841, 847, 850, 910, 938, 953, 962, 962, 964, 966, 983, 1022, 1036, 1038, 1073, 1126, 1188, 1207, 1229, 1231, 1232, 1248, 1256, 1263, 1266, 1282, 1300, 1381, 1399, 1399, 1427, 1450, 1481, 1489, 1490, 1491, 1491, 1510, 1511, 1516, 1519, 2208, 2212, 3007, 3008, 3008, 3011, 3033, 3048, 3052, 3059, 3067, 3077, 3078, 3080, 3095, 3098, 3099, 3110, 3113, 3130
Zero-point energy: 168.2 kcal/mol
Entropy at 298.15 K (vibrations below 60 cm^-1 counted as 60): 471.8 J/(mol K)
Rotational constants (GHz): 2.715, 0.459, 0.444

C=CCNC(=O)NCC(C)C, C8H16N2O:

27
C8H16N2O
H -1.8594 1.6065 -1.7655
C 1.2346 -1.9586 -0.0931
C -3.4378 2.8919 -1.2427
C -2.1895 2.4369 -1.1519
H 0.8816 -1.4833 -1.0111
H -4.1505 2.4575 -1.9283
H 0.2267 0.1937 2.0983
C 0.1255 -2.8310 0.4758
H -0.3034 3.3636 -0.7728
H 3.2606 -2.1677 -0.8434
C 0.2837 1.1199 0.2887
H -3.7749 3.7229 -0.6359
C 1.6100 -0.8390 0.8722
H 1.9213 -1.2724 1.8248
C 2.4729 -2.7846 -0.4114
H -1.5884 3.8390 0.3429
H -0.7632 -2.2434 0.7015
H 2.2397 -3.5796 -1.1186
H -0.1552 -3.6126 -0.2297
H 2.8669 -3.2513 0.4944
O 0.8764 1.2494 -0.7682
C -1.1663 3.0045 -0.2160
H 0.4562 -3.3173 1.3969
N -0.6662 2.0203 0.7340
H 2.4494 -0.2749 0.4636
N 0.5118 0.0737 1.1441
H -1.3625 1.6359 1.3513

Vibrational wavenumbers, cm⁻¹: 32, 36, 62, 74, 83, 118, 214, 226, 249, 268, 298, 309, 340, 365, 400, 415, 468, 510, 589, 687, 718, 780, 835, 861, 923, 933, 942, 956, 964, 982, 1017, 1035, 1070, 1161, 1167, 1176, 1201, 1206, 1258, 1302, 1309, 1312, 1345, 1374, 1384, 1401, 1412, 1424, 1460, 1477, 1478, 1496, 1500, 1502, 1511, 1518, 1560, 1693, 1758, 3022, 3025, 3037, 3052, 3067, 3092, 3095, 3103, 3115, 3117, 3125, 3140, 3165, 3235, 3604, 3654
Zero-point energy: 149.8 kcal/mol
Entropy at 298.15 K (vibrations below 60 cm^-1 counted as 60): 481.6 J/(mol K)
Rotational constants (GHz): 2.253, 0.452, 0.430

COc1ccc(COC(=O)/C=C/SC)cc1, C12H14O3S:

30
C12H14O3S
H -0.8865 2.5516 -5.5944
C 1.7331 0.7322 -0.5234
O 0.3366 1.5694 -4.3454
C 1.7920 0.4283 -2.9238
C 2.2589 0.3865 0.8354
H -0.4336 3.4862 -4.1524
H 0.6016 -2.9001 2.1700
H 2.0579 1.1805 1.5501
H -3.2422 -2.1736 5.0534
C -0.7134 2.4994 -4.5249
H 3.3254 0.1806 0.7999
C 0.0001 -2.0306 2.3912
O -0.0606 0.3415 2.1357
H -4.0357 -2.5170 3.4910
H -0.6220 2.6509 -2.0344
C 0.4983 -0.7164 1.9574
C -3.4241 -2.9256 4.2905
H -1.6245 2.1680 -4.0241
C 0.7432 1.3393 -3.0692
H 3.0938 -0.5698 -1.5584
O 1.6836 -0.8429 1.3335
H 2.2082 -0.0281 -3.8101
H -3.9395 -3.7705 4.7392
C -1.1681 -2.0974 3.0431
C 0.6881 1.6329 -0.6818
S -1.8678 -3.5623 3.6431
C 0.1892 1.9455 -1.9458
C 2.2782 0.1343 -1.6635
H -1.7153 -1.1790 3.2240
H 0.2451 2.0864 0.1939

Vibrational wavenumbers, cm⁻¹: 18, 26, 31, 61, 76, 99, 106, 141, 153, 194, 213, 236, 247, 261, 300, 306, 381, 385, 424, 449, 499, 528, 588, 646, 707, 710, 728, 745, 775, 827, 836, 849, 854, 865, 932, 961, 969, 978, 984, 1002, 1005, 1033, 1037, 1083, 1131, 1182, 1183, 1197, 1213, 1249, 1270, 1282, 1300, 1330, 1338, 1361, 1363, 1408, 1457, 1480, 1480, 1492, 1495, 1507, 1518, 1557, 1631, 1642, 1664, 1759, 3023, 3056, 3087, 3091, 3147, 3152, 3157, 3158, 3166, 3176, 3196, 3206, 3207, 3221
Zero-point energy: 149.8 kcal/mol
Entropy at 298.15 K (vibrations below 60 cm^-1 counted as 60): 552.6 J/(mol K)
Rotational constants (GHz): 0.904, 0.164, 0.151